**Isomers, computed (isolated molecules, 298.15 K, machine-learned potential, ±1.5 kJ/mol)**

C14H25ClN2OS

isomer: enthalpy above the lowest of these (kJ/mol)
CN[C@@]1(Cl)CSC[C@H]1CO[C@H]1CC[C@@H]2NCC[C@H]2C1: 7
CN[C@@]1(Cl)CSC[C@H]1CO[C@H]1CC[C@@H]2NCC[C@@H]2C1: 5
CN[C@@]1(Cl)CSC[C@@H]1CO[C@@H]1CC[C@H]2NCC[C@@H]2C1: 4
CN[C@@]1(Cl)CSC[C@H]1CO[C@@H]1CC[C@@H]2NCC[C@@H]2C1: 0

C6H9NO3

C=CCOC/C=C/[N+](=O)[O-]: 364
C=CCO[C@@H](C=C)[N+](=O)[O-]: 353
C=C[C@@H](OC=N)OC(C)=O: 0